## Vibrations of C[C@H]1CCCC[C@@H]1CNc1ccccc1, C14H21N (computed, gas phase, harmonic)

Harmonic vibrations (cm^-1): 22, 36, 55, 92, 165, 178, 195, 236, 269, 300, 329, 352, 384, 412, 415, 437, 470, 506, 508, 543, 561, 615, 629, 704, 762, 780, 804, 830, 837, 843, 886, 890, 898, 951, 962, 974, 985, 990, 1010, 1018, 1047, 1056, 1074, 1089, 1100, 1108, 1138, 1143, 1170, 1182, 1192, 1201, 1243, 1244, 1285, 1287, 1302, 1322, 1334, 1344, 1349, 1364, 1376, 1384, 1385, 1392, 1397, 1406, 1414, 1470, 1486, 1490, 1494, 1500, 1505, 1508, 1514, 1530, 1547, 1636, 1656, 2980, 2991, 3004, 3009, 3017, 3023, 3028, 3043, 3062, 3063, 3074, 3078, 3098, 3101, 3120, 3162, 3179, 3189, 3202, 3210, 3610
Zero-point energy: 853.8 kJ/mol
Entropy at 298.15 K (vibrations below 60 cm^-1 counted as 60): 489.6 J/(mol K)
Rotational constants (GHz): 1.112, 0.318, 0.297